## Bond strengths of Cc1c[nH]c(F)n1 (calculated, gas phase, 298.15 K, some bonds left out, from a machine-learned potential, ±1.8 kJ/mol)

bond	radicals formed	bond dissociation enthalpy (kJ/mol)
C-F	Cc1c[nH][c]n1 + fluorine atom, [F]	541
C-H	Cc1[c][nH]c(F)n1 + hydrogen atom, [H]	505
C-C	methyl radical, [CH3] + Fc1n[c]c[nH]1	463
C-H	[CH2]c1c[nH]c(F)n1 + hydrogen atom, [H]	378